Calculated electron affinities of radicals (gas phase, 298.15 K, ±0.5 kcal/mol)

{"radical": "[CH2]C(=O)Oc1ccccc1N(C)C", "anion": "[CH2-]C(=O)Oc1ccccc1N(C)C", "electron_affinity_kcal_per_mol": 48.2}
{"radical": "[CH2]C(=O)Oc1ccccc1S", "anion": "[CH2-]C(=O)Oc1ccccc1S", "electron_affinity_kcal_per_mol": 55.3}
{"radical": "CC(=O)Oc1ccccc1[S]", "anion": "CC(=O)Oc1ccccc1[S-]", "electron_affinity_kcal_per_mol": 61.3}
{"radical": "[CH2]C(=O)Oc1ccccc1S(C)(=O)=O", "anion": "[CH2-]C(=O)Oc1ccccc1S(C)(=O)=O", "electron_affinity_kcal_per_mol": 60.6}
{"radical": "[CH2]S(=O)(=O)c1ccccc1OC(C)=O", "anion": "[CH2-]S(=O)(=O)c1ccccc1OC(C)=O", "electron_affinity_kcal_per_mol": 58.6}
{"radical": "[CH2]C(=O)Oc1ccccc1[N+](=O)[O-]", "anion": "[CH2-]C(=O)Oc1ccccc1[N+](=O)[O-]", "electron_affinity_kcal_per_mol": 57.8}
{"radical": "[CH2]C(=O)c1ccccc1C", "anion": "[CH2-]C(=O)c1ccccc1C", "electron_affinity_kcal_per_mol": 48.0}
{"radical": "[CH2]C(=O)c1ccccc1C(C)(C)C", "anion": "[CH2-]C(=O)c1ccccc1C(C)(C)C", "electron_affinity_kcal_per_mol": 51.2}
{"radical": "[CH2]C(=O)c1ccccc1C(C)C", "anion": "[CH2-]C(=O)c1ccccc1C(C)C", "electron_affinity_kcal_per_mol": 49.6}
{"radical": "[CH2]C(=O)c1ccccc1C(F)(F)F", "anion": "[CH2-]C(=O)c1ccccc1C(F)(F)F", "electron_affinity_kcal_per_mol": 52.1}
{"radical": "[CH2]C(=O)c1ccccc1C(N)=O", "anion": "[CH2-]C(=O)c1ccccc1C(N)=O", "electron_affinity_kcal_per_mol": 63.9}
{"radical": "CC(=O)c1ccccc1C([NH])=O", "anion": "CC(=O)c1ccccc1C([NH-])=O", "electron_affinity_kcal_per_mol": 78.9}
{"radical": "[CH2]C(=O)c1ccccc1C1CC1", "anion": "[CH2-]C(=O)c1ccccc1C1CC1", "electron_affinity_kcal_per_mol": 48.3}
{"radical": "[CH2]C(=O)c1ccccc1Cc1ccccc1", "anion": "[CH2-]C(=O)c1ccccc1Cc1ccccc1", "electron_affinity_kcal_per_mol": 52.7}
{"radical": "[CH2]C(=O)c1ccccc1N", "anion": "[CH2-]C(=O)c1ccccc1N", "electron_affinity_kcal_per_mol": 49.9}
{"radical": "CC(=O)c1ccccc1[NH]", "anion": "CC(=O)c1ccccc1[NH-]", "electron_affinity_kcal_per_mol": 51.3}